## Conformers, computed (isolated molecules, atoms numbered as in the SMILES, hydrogens last, from a machine-learned potential, ±0.1 kcal/mol)

### c1ccc(SC[C@H]2CCCC[C@@H]3CC[C@H]32)cc1

conformer: shape, ΔE (kcal/mol)
1: C3-C4-S5-C6 -128°; C4-S5-C6-C7 61°; S5-C6-C7-C8 56°, 0.00
2: C3-C4-S5-C6 -176°; C4-S5-C6-C7 177°; S5-C6-C7-C8 156°, 0.34
3: C3-C4-S5-C6 15°; C4-S5-C6-C7 166°; S5-C6-C7-C8 156°, 0.38
4: C3-C4-S5-C6 -54°; C4-S5-C6-C7 -87°; S5-C6-C7-C8 62°, 0.66
5: C3-C4-S5-C6 16°; C4-S5-C6-C7 69°; S5-C6-C7-C8 71°, 0.70

### c1ccc(SC[C@H]2CCCC[C@@H]3CC[C@@H]32)cc1

1: C3-C4-S5-C6 38°; C4-S5-C6-C7 63°; S5-C6-C7-C8 70°, 0.00
2: C3-C4-S5-C6 -32°; C4-S5-C6-C7 -60°; S5-C6-C7-C8 -179°, 0.98
3: C3-C4-S5-C6 128°; C4-S5-C6-C7 -89°; S5-C6-C7-C8 -60°, 1.27
4: C3-C4-S5-C6 135°; C4-S5-C6-C7 -169°; S5-C6-C7-C8 71°, 1.87
5: C3-C4-S5-C6 -7°; C4-S5-C6-C7 -173°; S5-C6-C7-C8 177°, 1.90

### c1ccc(SC[C@H]2CCCN[C@H]2CCCC2CCCC2)cc1

1: C3-C4-S5-C6 -173°; C4-S5-C6-C7 172°; S5-C6-C7-C8 140°; N11-C12-C13-C14 -171°; C12-C13-C14-C15 -175°; C6 on C7 axial; C13 on C12 equatorial, 0.00
2: C3-C4-S5-C6 127°; C4-S5-C6-C7 -91°; S5-C6-C7-C8 62°; N11-C12-C13-C14 175°; C12-C13-C14-C15 58°; C6 on C7 axial; C13 on C12 equatorial, 0.19
3: C3-C4-S5-C6 64°; C4-S5-C6-C7 95°; S5-C6-C7-C8 171°; N11-C12-C13-C14 -54°; C12-C13-C14-C15 -166°; C6 on C7 equatorial; C13 on C12 axial, 0.60
4: C3-C4-S5-C6 -117°; C4-S5-C6-C7 62°; S5-C6-C7-C8 60°; N11-C12-C13-C14 -71°; C12-C13-C14-C15 -177°; C6 on C7 axial; C13 on C12 equatorial, 0.99
5: C3-C4-S5-C6 -169°; C4-S5-C6-C7 174°; S5-C6-C7-C8 72°; N11-C12-C13-C14 -48°; C12-C13-C14-C15 -57°; C6 on C7 equatorial; C13 on C12 axial, 2.74

### c1ccc(SC[C@H]2CCOC2)cc1

1: C3-C4-S5-C6 -67°; C4-S5-C6-C7 -62°; S5-C6-C7-C8 -175°, 0.00
2: C3-C4-S5-C6 -116°; C4-S5-C6-C7 64°; S5-C6-C7-C8 66°, 0.04
3: C3-C4-S5-C6 -118°; C4-S5-C6-C7 64°; S5-C6-C7-C8 63°, 0.36
4: C3-C4-S5-C6 59°; C4-S5-C6-C7 76°; S5-C6-C7-C8 174°, 0.67
5: C3-C4-S5-C6 -55°; C4-S5-C6-C7 -76°; S5-C6-C7-C8 71°, 0.71

### c1ccc(SC[C@H]2CN2)cc1

1: C3-C4-S5-C6 111°; C4-S5-C6-C7 -67°; S5-C6-C7-C8 91°, 0.00
2: C3-C4-S5-C6 65°; C4-S5-C6-C7 67°; S5-C6-C7-C8 86°, 0.66
3: C3-C4-S5-C6 105°; C4-S5-C6-C7 -67°; S5-C6-C7-C8 92°, 0.75
4: C3-C4-S5-C6 13°; C4-S5-C6-C7 169°; S5-C6-C7-C8 85°, 1.00
5: C3-C4-S5-C6 48°; C4-S5-C6-C7 58°; S5-C6-C7-C8 -168°, 1.12

### c1ccc(SCc2cccc(SCCOc3c[nH]nn3)c2)cc1

1: C3-C4-S5-C6 90°; C4-S5-C6-C7 55°; S5-C6-C7-C8 -92°; C10-C11-S12-C13 -148°; C11-S12-C13-C14 -133°, 0.00
2: C3-C4-S5-C6 48°; C4-S5-C6-C7 52°; S5-C6-C7-C8 47°; C10-C11-S12-C13 -95°; C11-S12-C13-C14 -66°, 0.07
3: C3-C4-S5-C6 -72°; C4-S5-C6-C7 -177°; S5-C6-C7-C8 -72°; C10-C11-S12-C13 58°; C11-S12-C13-C14 83°, 0.13
4: C3-C4-S5-C6 -123°; C4-S5-C6-C7 178°; S5-C6-C7-C8 -80°; C10-C11-S12-C13 57°; C11-S12-C13-C14 82°, 0.27
5: C3-C4-S5-C6 -89°; C4-S5-C6-C7 -59°; S5-C6-C7-C8 -78°; C10-C11-S12-C13 -130°; C11-S12-C13-C14 67°, 1.17